Bonds broken and formed, calculated (gas phase, 298.15 K, bond dissociation enthalpies in kJ/mol, from a machine-learned potential, ±2 kJ/mol)

C=CCCC(N)CC=C + methane (C) → C=CCC(N)CC + propene (C=CC); broken C-C in C=CCCC(N)CC=C 316.3, C-H in methane (C) 438.0; formed C-C in C=CCC(N)CC 380.3, C-H in propene (C=CC) 365.6; ΔH 754.3 - 745.9 = 8.4 kJ/mol

CC(CCN)CCC#N + hydrogen ([H][H]) → hydrogen cyanide (C#N) + CCC(C)CCN; broken C-C in CC(CCN)CCC#N 509.0, H-H in hydrogen ([H][H]) 435.4; formed C-H in hydrogen cyanide (C#N) 528.3, C-H in CCC(C)CCN 422.6; ΔH 944.4 - 950.9 = -6.5 kJ/mol